## Enthalpies of isomers, calculated (isolated molecules, 298.15 K)

### C2H5BO2S (±0.7 kJ/mol)

isomer: enthalpy above the lowest of these (kJ/mol)
- OB(O)/C=C/S: 0.0
- OB(O)/C=C\S: 2.2

### C11H12N2O3 (±3 kJ/mol)

- CC(=O)N[C@H](C=O)NC(=O)c1ccccc1: 0.0
- CC(=O)Nc1cccc(NC(=O)CC=O)c1: 4.3
- CC(=O)NC(=O)CCC(=O)c1ccncc1: 10.1
- CC(=O)NCC(=O)/C=C(\O)c1ccncc1: 45.4
- CC(=O)O[C@H]1C(=O)N[C@H]1c1ccc(N)cc1: 58.0
- CC(=O)NCC(=O)/N=C/Oc1ccccc1: 73.4
- CC(=O)N[C@H](O)/C=C/C(=O)c1ccncc1: 101.2
- C/N=C(\CC(C)=O)c1ccc([N+](=O)[O-])cc1: 379.4
- COC[C@H](C#N)Cc1ccc([N+](=O)[O-])cc1: 396.1
- C=C[C@H](O)N/C=C/c1ccc([N+](=O)[O-])cc1: 436.4
- CN(C)CC(=C=O)c1ccc([N+](=O)[O-])cc1: 450.8
- CC#C[C@](N)(O)Cc1ccc([N+](=O)[O-])cc1: 466.8

### C10H13FN2O (±3 kJ/mol)

- O=C(NCF)NCCc1ccccc1: 0.0
- CC(=O)N[C@H](N)Cc1ccc(F)cc1: 13.5
- Cc1ccc(CNC(=O)[C@H](N)F)cc1: 14.5
- Cc1ccc([C@H](N)C(=O)NCF)cc1: 19.7
- CN(C)c1cccc(C(=O)NCF)c1: 69.5
- CN(C)CC(=O)Nc1cccc(F)c1: 73.1
- CC(=O)Nc1ccc(F)c(N(C)C)c1: 77.8
- NCCN(C=O)Cc1ccc(F)cc1: 77.9
- CN(C)CNC(=O)c1cccc(F)c1: 79.4
- CO/C(Cc1ccc(F)cc1)=N/CN: 135.9
- Cc1cncn1C#COCC(C)(C)F: 336.9
- CN(C)[C@H](Cc1ccc(F)cc1)N=O: 343.5